Enthalpies of isomers (calculated, isolated molecules, 298.15 K)

C6H11NO3 (±0.5 kcal/mol)

isomer: enthalpy above the lowest of these (kcal/mol)
CCN[C@H](C(C)=O)C(=O)O: 0.0
O=C(O)[C@H](O)NC1CCC1: 18.5
O=C(O)[C@H](NO)C1CCC1: 50.6
C=CCN[C@H](OC)C(=O)O: 29.7
C=CC[C@H](NCO)C(=O)O: 17.4

C7H14Si (±0.18 kcal/mol)

C=CC[C@H]1CC[C@H]1[SiH3]: 0.7
C=CC[C@H]1CC[C@@H]1[SiH3]: 0.0

C15H17NO2 (±0.8 kcal/mol)

C=C[C@H](OC/C=C/CCO)c1ccc(C#N)cc1: 60.4
C=C[C@H](CC#N)OC/C=C/c1ccc(OC)cc1: 65.6
Nc1ccc(C(O)(O)CCc2ccccc2)cc1: 2.8
Cc1ccc(C(O)(O)Cc2ccc(N)cc2)cc1: 0.0
COc1ccc([C@](N)(O)Cc2ccccc2)cc1: 17.2
COc1ccc(C[C@H](N)Oc2ccccc2)cc1: 26.4
COc1ccc([C@H](N)COc2ccccc2)cc1: 32.0
COc1ccc(C[C@H](O)c2ccc(N)cc2)cc1: 20.0

C9H11NO (±0.2 kcal/mol)

NC/C(O)=C\c1ccccc1: 2.1
NC/C(O)=C/c1ccccc1: 0.0

C12H18N4O3 (±0.3 kcal/mol)

O=C(O[C@]12CCCCN[C@@H]1CCCN2)c1ncon1: 0.0
O=C(O[C@]12CCCCN[C@H]1CCCN2)c1ncon1: 0.5

C6H8O (±0.17 kcal/mol)

C#CC/C=C(/C)O: 0.0
C#CC/C=C(\C)O: 2.4

C10H12N2O2 (±0.2 kcal/mol)

Nc1ccc([C@H]2NC(=O)[C@H]2CO)cc1: 0.8
Nc1ccc([C@H]2NC(=O)[C@@H]2CO)cc1: 0.0

C15H15N3O5S (±1 kcal/mol)

COC(=O)c1ncc(OC2(OC(=O)c3nsc4c3CC4)CCC2)[nH]1: 64.1
CNc1cc(C(=O)O)c(NC(=O)c2ccccc2)c(S(C)(=O)=O)n1: 0.0